## Geometry and vibrations (computed, isolated molecules, Å, at the energy minimum)

### CC#C[C@H]1C(=O)OC[C@H]1[Si](C)(C)C, C10H16O2Si

Harmonic vibrations (cm^-1): 23, 34, 58, 62, 100, 102, 140, 153, 163, 171, 186, 195, 204, 222, 235, 256, 291, 347, 394, 427, 507, 568, 634, 679, 683, 694, 703, 707, 756, 769, 787, 833, 865, 867, 884, 893, 960, 1029, 1052, 1056, 1058, 1072, 1173, 1185, 1222, 1250, 1254, 1287, 1289, 1296, 1306, 1345, 1402, 1420, 1457, 1460, 1462, 1469, 1472, 1479, 1490, 1492, 1524, 1850, 2317, 3010, 3025, 3026, 3030, 3048, 3057, 3100, 3105, 3107, 3109, 3111, 3115, 3120, 3128, 3130, 3134
Zero-point energy: 6.452 eV
Entropy at 298.15 K (vibrations below 60 cm^-1 counted as 60): 546.7 J/(mol K)
Rotational constants (GHz): 0.811, 0.566, 0.411

29
C10H16O2Si
C -0.59 -2.34 0.55
H 2.16 -0.48 0.86
C 0.17 -0.80 3.09
C -1.99 0.82 -3.21
H -1.52 1.46 1.48
C 2.50 0.94 -1.43
C 1.55 1.53 0.57
H -0.67 -1.21 3.65
H -2.39 -0.06 -3.72
H -2.57 0.05 1.61
H 0.28 -3.00 0.66
C -0.78 0.48 -2.47
C 1.44 -0.12 -1.10
H 0.41 0.17 3.52
H -1.77 1.58 -3.96
C 1.30 0.04 0.42
H -1.99 0.57 0.03
H 1.03 -1.45 3.25
O 2.53 1.86 -0.44
H -1.43 -2.82 1.05
H 0.66 2.13 0.37
C -1.72 0.47 1.08
Si -0.24 -0.66 1.28
H -0.82 -2.26 -0.51
H 1.82 -1.10 -1.40
H -2.75 1.21 -2.54
O 3.22 0.99 -2.38
C 0.22 0.19 -1.85
H 1.97 1.82 1.53

### C#CC/C=C/N[C@H](Br)C=C, C8H10BrN

Harmonic vibrations (cm^-1): 37, 63, 92, 99, 140, 187, 223, 234, 286, 321, 330, 355, 487, 516, 582, 616, 642, 655, 697, 746, 780, 884, 947, 958, 969, 980, 1017, 1023, 1068, 1155, 1165, 1241, 1278, 1312, 1328, 1352, 1365, 1383, 1455, 1480, 1545, 1684, 1734, 2178, 3032, 3061, 3130, 3161, 3188, 3197, 3199, 3253, 3464, 3602
Zero-point energy: 4.332 eV
Entropy at 298.15 K (vibrations below 60 cm^-1 counted as 60): 452.7 J/(mol K)
Rotational constants (GHz): 1.467, 0.451, 0.366

20
C8H10BrN
H 3.23 -1.33 0.57
H 2.28 -0.33 4.54
C 0.33 0.03 0.59
H -0.75 -0.71 -1.70
H 2.11 -2.60 1.01
C -2.16 0.88 -2.07
C 2.26 -0.67 3.54
H -2.24 0.82 -3.14
C -3.17 1.37 -1.34
H -0.95 1.55 0.13
C 2.26 -1.05 2.40
N -0.71 0.61 -0.15
Br 0.60 1.14 -2.68
C 1.19 -0.88 0.15
C -0.89 0.35 -1.50
H -4.06 1.73 -1.83
H 0.37 0.37 1.62
C 2.25 -1.52 1.01
H -3.13 1.41 -0.26
H 1.19 -1.19 -0.89